**Conformers of C=C/N=C/C=C/CF, computed (gas phase, atoms numbered as in the SMILES, hydrogens last, ±0.1 kcal/mol)**

conformer,shape,relative energy (kcal/mol)
1,C1-C2-N3-C4 180°; N3-C4-C5-C6 -180°; C5-C6-C7-F8 -1°,0.00
2,C1-C2-N3-C4 -180°; N3-C4-C5-C6 0°; C5-C6-C7-F8 0°,1.68
3,C1-C2-N3-C4 -179°; N3-C4-C5-C6 -7°; C5-C6-C7-F8 125°,2.55